Electron affinities of radicals, computed (isolated molecules, 298.15 K, ±0.5 kcal/mol)

| radical | anion | electron affinity (kcal/mol) |
| --- | --- | --- |
| [O]c1cncnc1O | [O-]c1cncnc1O | 68.6 |
| O=C(O)C(=O)[CH]CCl | O=C(O)C(=O)[CH-]CCl | 75.4 |
| [O]c1ncncc1O | [O-]c1ncncc1O | 76.7 |
| COCOB([O])O | COCOB([O-])O | 78.5 |